**Electron affinities of radicals (computed, isolated molecules, 298.15 K, machine-learned potential, ±2 kJ/mol)**

radical: anion, electron affinity (kJ/mol)
C#CC1COC(C(C)(C)C)C1N[NH]: C#CC1COC(C(C)(C)C)C1N[NH-], 47
C#CC1COC(C(C)(C)C)C1[N]N: C#CC1COC(C(C)(C)C)C1[N-]N, 60
CCCOC(=O)[C](N)F: CCCOC(=O)[C-](N)F, 114
C=N[CH]C(N)=O: C=N[CH-]C(N)=O, 166
[CH2]C(=O)CCOP(C)(=O)OC: [CH2-]C(=O)CCOP(C)(=O)OC, 209
O=CCCC(=O)[CH]Cl: O=CCCC(=O)[CH-]Cl, 218
O=C[CH]CC(=O)CCl: O=C[CH-]CC(=O)CCl, 238
O=CC[CH]C(=O)CCl: O=CC[CH-]C(=O)CCl, 245
[CH2]S(=O)(=O)c1coc(OC(C)=O)n1: [CH2-]S(=O)(=O)c1coc(OC(C)=O)n1, 253
O=C[CH]C#CC[N+](=O)[O-]: O=C[CH-]C#CC[N+](=O)[O-], 261
C=NCC([NH])=O: C=NCC([NH-])=O, 275
CCC[N]C(=O)c1cccc(-c2ccccc2)c1: CCC[N-]C(=O)c1cccc(-c2ccccc2)c1, 287
[C]#CC1COC(C(C)(C)C)C1NN: [C-]#CC1COC(C(C)(C)C)C1NN, 324
C[Si](C)(C)C([O])=CC(=O)C[N+](=O)[O-]: C[Si](C)(C)C([O-])=CC(=O)C[N+](=O)[O-], 347